**Calculated reaction thermochemistry (gas phase, 298.15 K, ±0.03 eV)**

reaction: type, heat of reaction (eV), Gibbs energy of reaction (eV)
COC(=O)C1CC(F)OC1=O + ClCl → COC(=O)C1CC(F)(Cl)OC1=O + Cl: chlorination of a saturated carbon, -1.208, -1.173
COC(=O)C1CC(F)OC1=O + C → CC1CC(F)OC1=O + COC=O: exchange of groups with methane, 0.263, 0.178
COC(=O)C1CC(N)C(=O)O1 + O → CO + NC1CC(C(=O)O)OC1=O: hydrolysis of the C(=O)-O bond, 0.240, 0.187
COC(=O)C1CC(N)C(=O)O1 + C → CC1CC(N)C(=O)O1 + COC=O: exchange of groups with methane, 0.172, 0.085
COC(=O)C1CC(NC(C)=O)OC1=O + ClCl → CC(=O)NC1CC(C(=O)OCCl)C(=O)O1 + Cl: chlorination of a saturated carbon, -1.117, -1.079
COC(=O)C1CC(NC(C)=O)OC1=O + O → CC(=O)NC1CC(C(=O)O)C(=O)O1 + CO: hydrolysis of the C(=O)-O bond, 0.258, 0.205